## Computed conformers (isolated molecules, atoms numbered as in the SMILES, hydrogens last, machine-learned potential, ±0.1 kcal/mol)

### C/N=C(\CCF)[C@H]1CO1

conformer: shape | ΔE (kcal/mol)
- 1: N2-C3-C4-C5 83°; C3-C4-C5-F6 179°; N2-C3-C7-C8 139° | 0.00
- 2: N2-C3-C4-C5 95°; C3-C4-C5-F6 -65°; N2-C3-C7-C8 132° | 0.07
- 3: N2-C3-C4-C5 97°; C3-C4-C5-F6 -65°; N2-C3-C7-C8 131° | 0.07
- 4: N2-C3-C4-C5 -85°; C3-C4-C5-F6 66°; N2-C3-C7-C8 152° | 0.84

### C/N=C(/CCF)COC

- 1: N2-C3-C4-C5 -3°; C3-C4-C5-F6 -180°; N2-C3-C7-O8 -149°; C3-C7-O8-C9 76° | 0.00
- 2: N2-C3-C4-C5 -2°; C3-C4-C5-F6 179°; N2-C3-C7-O8 67°; C3-C7-O8-C9 178° | 0.04
- 3: N2-C3-C4-C5 -118°; C3-C4-C5-F6 57°; N2-C3-C7-O8 -156°; C3-C7-O8-C9 -176° | 0.07
- 4: N2-C3-C4-C5 93°; C3-C4-C5-F6 66°; N2-C3-C7-O8 -43°; C3-C7-O8-C9 -66° | 0.57
- 5: N2-C3-C4-C5 -89°; C3-C4-C5-F6 -62°; N2-C3-C7-O8 -89°; C3-C7-O8-C9 -175° | 0.86